# Calculated reaction enthalpies from bond strengths (gas phase, 298.15 K, bond dissociation enthalpies in kJ/mol, ±2 kJ/mol)

Cc1cccc(C=CCBr)c1 + hydrogen sulfide (S) → SCBr + C=Cc1cccc(C)c1; broken C-C in Cc1cccc(C=CCBr)c1 423.8, S-H in hydrogen sulfide (S) 380.5; formed C-S in SCBr 302.5, C-H in C=Cc1cccc(C)c1 464.0; ΔH 804.3 - 766.5 = 37.8 kJ/mol